Conformers (computed, isolated molecules, atoms numbered as in the SMILES, hydrogens last, machine-learned potential, ±0.1 kcal/mol):

CC(=O)N[C@@H](C=O)C[SiH3]

conformer	shape	relative energy (kcal/mol)
1	C1-C2-N4-C5 -174°; C2-N4-C5-C6 152°; N4-C5-C6-O7 4°; N4-C5-C8-Si9 62°	0.00
2	C1-C2-N4-C5 -175°; C2-N4-C5-C6 166°; N4-C5-C6-O7 -2°; N4-C5-C8-Si9 -45°	0.84
3	C1-C2-N4-C5 -175°; C2-N4-C5-C6 162°; N4-C5-C6-O7 3°; N4-C5-C8-Si9 168°	1.39
4	C1-C2-N4-C5 -179°; C2-N4-C5-C6 86°; N4-C5-C6-O7 138°; N4-C5-C8-Si9 56°	3.15

CC(=O)N[C@@H](C=O)Cc1ccccc1

conformer	shape	relative energy (kcal/mol)
1	C1-C2-N4-C5 180°; C2-N4-C5-C6 169°; N4-C5-C6-O7 2°; N4-C5-C8-C9 -52°; C5-C8-C9-C10 91°	0.00
2	C1-C2-N4-C5 -178°; C2-N4-C5-C6 169°; N4-C5-C6-O7 2°; N4-C5-C8-C9 -52°; C5-C8-C9-C10 92°	0.02
3	C1-C2-N4-C5 -175°; C2-N4-C5-C6 160°; N4-C5-C6-O7 3°; N4-C5-C8-C9 170°; C5-C8-C9-C10 -73°	0.07
4	C1-C2-N4-C5 -169°; C2-N4-C5-C6 -57°; N4-C5-C6-O7 159°; N4-C5-C8-C9 55°; C5-C8-C9-C10 79°	1.71
5	C1-C2-N4-C5 -168°; C2-N4-C5-C6 93°; N4-C5-C6-O7 4°; N4-C5-C8-C9 -55°; C5-C8-C9-C10 93°	2.22

CC(=O)NC[C@@H](C=O)C(N)=O

conformer	shape	relative energy (kcal/mol)
1	C1-C2-N4-C5 -175°; C2-N4-C5-C6 -109°; N4-C5-C6-C7 -57°; C5-C6-C7-O8 -6°; C5-C6-C9-N10 7°; hydrogen bond N10-H···O3 1.88 Å	0.00
2	C1-C2-N4-C5 179°; C2-N4-C5-C6 102°; N4-C5-C6-C7 -66°; C5-C6-C7-O8 173°; C5-C6-C9-N10 -176°; hydrogen bond N10-H···O8 2.05 Å	1.49
3	C1-C2-N4-C5 178°; C2-N4-C5-C6 103°; N4-C5-C6-C7 -66°; C5-C6-C7-O8 173°; C5-C6-C9-N10 -176°; hydrogen bond N10-H···O8 2.06 Å	1.49
4	C1-C2-N4-C5 180°; C2-N4-C5-C6 71°; N4-C5-C6-C7 99°; C5-C6-C7-O8 -13°; C5-C6-C9-N10 67°; hydrogen bond N10-H···O3 2.04 Å	2.19